Electron affinities of radicals, calculated (gas phase, 298.15 K, machine-learned potential, ±0.6 kcal/mol)

radical: anion, electron affinity (kcal/mol)
- [NH]CC1CN(Cc2ccccc2)CCO1: [NH-]CC1CN(Cc2ccccc2)CCO1, 22.7
- c1nc2c(o1)C[N]CC2: c1nc2c(o1)C[N-]CC2, 28.0
- [CH2]C(=O)OC1CCCC(c2ccccc2)O1: [CH2-]C(=O)OC1CCCC(c2ccccc2)O1, 47.4
- [CH2]C(=O)Nc1cc([Si](C)(C)C)on1: [CH2-]C(=O)Nc1cc([Si](C)(C)C)on1, 48.3
- CN(C)c1ccc([S])nc1: CN(C)c1ccc([S-])nc1, 52.6
- C=CC1[CH]C(=O)N(C(=O)O)CC1: C=CC1[CH-]C(=O)N(C(=O)O)CC1, 62.9
- CC(=O)[N]c1cc([Si](C)(C)C)on1: CC(=O)[N-]c1cc([Si](C)(C)C)on1, 70.9
- O=C1[CH]C(=O)N(c2ccccc2)C(=O)N1: O=c1[cH-]c(=O)n(-c2ccccc2)c(=O)[nH]1, 80.8
- C=CC1CCN(C([O])=O)C(=O)C1: C=CC1CCN(C(=O)[O-])C(=O)C1, 82.3
- COc1nc(C([NH])=O)cc([N+](=O)[O-])n1: COc1nc(C([NH-])=O)cc([N+](=O)[O-])n1, 85.8
- O=C1CC(=O)N(c2ccccc2)C(=O)[N]1: O=C1CC(=O)N(c2ccccc2)C(=O)[N-]1, 99.4